Heats of reaction, calculated (gas phase, 298.15 K, ±0.6 kcal/mol)

| reaction | type | reaction enthalpy (kcal/mol) |
| --- | --- | --- |
| CC(C)(C)CC(O)C=CN → CC(C)(C)C=CC=CN + O | reverse of the addition of water to the C=C bond | 5.0 |
| CC(C)(C)C(Br)C(Br)C=CN → CC(C)(C)C=CC=CN + BrBr | reverse of the addition of bromine to the C=C bond | 23.0 |
| C=CC=CN + CC(C)(C)C → CC(C)(C)C=CC=CN + C | reverse of the exchange of groups with methane | -3.6 |
| CC(C)(C)CCC=CN → CC(C)(C)C=CC=CN + [H][H] | reverse of the hydrogenation of the C=C bond | 22.8 |
| C=Cc1nnc(C)cc1[N+](=O)[O-] + O → C=Cc1ccc(C)nn1 + O[N+](=O)[O-] | reverse of the nitration of the aromatic ring with nitric acid | 23.2 |
| Cc1ccc(CCCl)nn1 → C=Cc1ccc(C)nn1 + Cl | reverse of the addition of hydrogen chloride to the C=C bond | 13.8 |
| Cc1ccc(CCO)nn1 → C=Cc1ccc(C)nn1 + O | reverse of the addition of water to the C=C bond | 9.8 |
| Cc1ccc(CCBr)nn1 → C=Cc1ccc(C)nn1 + Br | reverse of the addition of hydrogen bromide to the C=C bond | 16.0 |
| Cc1nc(CN)sc1Cl + Cl → Cc1csc(CN)n1 + ClCl | reverse of the chlorination of the aromatic ring | 25.2 |
| CN + Cc1csc(C)n1 → Cc1csc(CN)n1 + C | reverse of the exchange of groups with methane | -4.0 |
| Cc1nc(CN)sc1[N+](=O)[O-] + O → Cc1csc(CN)n1 + O[N+](=O)[O-] | reverse of the nitration of the aromatic ring with nitric acid | 25.1 |
| Cc1csc(C(N)Cl)n1 + Cl → Cc1csc(CN)n1 + ClCl | reverse of the chlorination of a saturated carbon | 33.1 |